Reaction energies (computed, gas phase, 298.15 K, from a machine-learned potential, ±0.4 kcal/mol):

reaction: heat of reaction (kcal/mol); Gibbs energy of reaction (kcal/mol)
C=CC=[O+][O-] + [H][H] → CCC=[O+][O-]: -28.4; -20.3
C=CC=[O+][O-] + Cl → CC(Cl)C=[O+][O-]: -11.3; -1.0
C=CC=[O+][O-] + O → CC(O)C=[O+][O-]: -10.3; 0.9
C=CC=[O+][O-] + Cl → [O-][O+]=CCCCl: -11.5; -1.4
C=CC=[O+][O-] + C=CC=C → [O-][O+]=CC1CC=CCC1: -37.0; -22.7
C=CC=[O+][O-] + Br → CC(Br)C=[O+][O-]: -13.1; -2.9
C=CC=[O+][O-] + BrBr → [O-][O+]=CC(Br)CBr: -21.7; -11.2
C=CC=[O+][O-] + Br → [O-][O+]=CCCBr: -13.6; -3.4